Conformers, calculated (isolated molecules, atoms numbered as in the SMILES, hydrogens last, ±0.1 kcal/mol):

CS(=O)(=O)[C@H](Cl)CCCCO:

conformer,shape,relative energy (kcal/mol)
1,C1-S2-C5-Cl6 -54°; S2-C5-C7-C8 -170°; C5-C7-C8-C9 180°; C7-C8-C9-C10 -178°; C8-C9-C10-O11 -62°,0.00
2,C1-S2-C5-Cl6 -55°; S2-C5-C7-C8 -172°; C5-C7-C8-C9 178°; C7-C8-C9-C10 -178°; C8-C9-C10-O11 61°,0.05
3,C1-S2-C5-Cl6 58°; S2-C5-C7-C8 -176°; C5-C7-C8-C9 54°; C7-C8-C9-C10 58°; C8-C9-C10-O11 -76°,0.25
4,C1-S2-C5-Cl6 -55°; S2-C5-C7-C8 -175°; C5-C7-C8-C9 61°; C7-C8-C9-C10 175°; C8-C9-C10-O11 178°,0.52
5,C1-S2-C5-Cl6 -55°; S2-C5-C7-C8 -173°; C5-C7-C8-C9 -179°; C7-C8-C9-C10 63°; C8-C9-C10-O11 59°,0.70

CS(=O)(=O)[C@H](Cl)CCN:

conformer,shape,relative energy (kcal/mol)
1,C1-S2-C5-Cl6 -55°; S2-C5-C7-C8 -169°; C5-C7-C8-N9 59°; C7-C8-N9-H18 -170°,0.00
2,C1-S2-C5-Cl6 -55°; S2-C5-C7-C8 -179°; C5-C7-C8-N9 52°; C7-C8-N9-H18 155°,1.37
3,C1-S2-C5-Cl6 -55°; S2-C5-C7-C8 -170°; C5-C7-C8-N9 179°; C7-C8-N9-H18 -68°,2.24
4,C1-S2-C5-Cl6 -45°; S2-C5-C7-C8 -59°; C5-C7-C8-N9 -52°; C7-C8-N9-H18 72°,2.29
5,C1-S2-C5-Cl6 61°; S2-C5-C7-C8 -168°; C5-C7-C8-N9 179°; C7-C8-N9-H18 173°,2.45

CS(=O)(=O)[C@H](Cl)CC[SiH3]:

conformer,shape,relative energy (kcal/mol)
1,C1-S2-C5-Cl6 -55°; S2-C5-C7-C8 -173°; C5-C7-C8-Si9 178°,0.00
2,C1-S2-C5-Cl6 -54°; S2-C5-C7-C8 -175°; C5-C7-C8-Si9 65°,0.49
3,C1-S2-C5-Cl6 58°; S2-C5-C7-C8 -170°; C5-C7-C8-Si9 178°,0.67
4,C1-S2-C5-Cl6 -62°; S2-C5-C7-C8 67°; C5-C7-C8-Si9 175°,0.82
5,C1-S2-C5-Cl6 -45°; S2-C5-C7-C8 -67°; C5-C7-C8-Si9 -175°,1.00

CS(=O)(=O)[C@H](Cl)CCc1ccc(Cl)cc1:

conformer,shape,relative energy (kcal/mol)
1,C1-S2-C5-Cl6 -56°; S2-C5-C7-C8 -174°; C5-C7-C8-C9 57°; C7-C8-C9-C10 -108°,0.00
2,C1-S2-C5-Cl6 -50°; S2-C5-C7-C8 -73°; C5-C7-C8-C9 -59°; C7-C8-C9-C10 106°,0.50
3,C1-S2-C5-Cl6 59°; S2-C5-C7-C8 -171°; C5-C7-C8-C9 56°; C7-C8-C9-C10 -107°,1.07
4,C1-S2-C5-Cl6 -56°; S2-C5-C7-C8 -172°; C5-C7-C8-C9 178°; C7-C8-C9-C10 -91°,1.44
5,C1-S2-C5-Cl6 -63°; S2-C5-C7-C8 65°; C5-C7-C8-C9 174°; C7-C8-C9-C10 -91°,1.86